Reaction enthalpies from bond strengths (computed, isolated molecules, 298.15 K, bond dissociation enthalpies in kcal/mol, machine-learned potential, ±0.5 kcal/mol):

CN(C)c1csnn1 + chlorine (ClCl) -> hydrogen chloride (Cl) + CN(CCl)c1csnn1: ΔH -32.6 kcal/mol
  broken: H-C in CN(C)c1csnn1 92.5, Cl-Cl in chlorine (ClCl) 57.8
  formed: H-Cl in hydrogen chloride (Cl) 103.0, C-Cl in CN(CCl)c1csnn1 79.9